## Isomers, computed (isolated molecules, 298.15 K, ±1.5 kJ/mol)

### C6H11NO2S

isomer	ΔH relative to the lowest isomer listed (kJ/mol)
NC(=O)[C@H]1CC[C@@H](S)OC1	22.4
O=C(O)[C@H]1CNCCCS1	41.7
CC(=O)N[C@H]1CS[C@@H](O)C1	0.0

### C12H19N3S

isomer	ΔH relative to the lowest isomer listed (kJ/mol)
NN[C@]12S[C@H]1NCCC[C@H]2C#CC1CCC1	0.0
NN[C@]12S[C@@H]1NCCC[C@@H]2C#CC1CCC1	62.2
NN[C@]12S[C@@H]1NCCC[C@H]2C#CC1CCC1	59.5
NN[C@]12S[C@H]1NCCC[C@@H]2C#CC1CCC1	2.0